Calculated forces (±0.009 eV/Å), one bond to hydrogen stretched or pressed. Atoms in the order of the SMILES, hydrogens last

molecule	bond	relaxed length (Å)	length (Å)	force on H, away from its neighbour (eV/Å)	energy above the relaxed shape (eV)
C#CC	C1–H4	1.062	1.167	-3.170	0.186